Enthalpies of isomers (calculated, isolated molecules, 298.15 K, from a machine-learned potential, ±1.4 kJ/mol)

**C9H18O3S**

{"isomer": "COC[C@H]1CC[C@H](S(C)(=O)=O)CC1", "delta_h_relative_to_the_lowest_isomer_listed_kj_per_mol": 0.0}
{"isomer": "COC[C@H]1CC[C@@H](S(C)(=O)=O)CC1", "delta_h_relative_to_the_lowest_isomer_listed_kj_per_mol": 5.6}

**C7H12BrN**

{"isomer": "Br[C@@]12CC[C@@H]1CCCN2", "delta_h_relative_to_the_lowest_isomer_listed_kj_per_mol": 0.0}
{"isomer": "Br[C@@]12CCNC[C@@H]1CC2", "delta_h_relative_to_the_lowest_isomer_listed_kj_per_mol": 27.4}
{"isomer": "Br[C@@H]1CCN(C2CC2)C1", "delta_h_relative_to_the_lowest_isomer_listed_kj_per_mol": 76.1}
{"isomer": "BrN1CC[C@@H](C2CC2)C1", "delta_h_relative_to_the_lowest_isomer_listed_kj_per_mol": 140.9}

**C8H10N2**

{"isomer": "c1cnc2c(c1)CCCN2", "delta_h_relative_to_the_lowest_isomer_listed_kj_per_mol": 0.0}
{"isomer": "C=Cc1ccc(N)c(C)n1", "delta_h_relative_to_the_lowest_isomer_listed_kj_per_mol": 49.3}
{"isomer": "C=C(NC)c1cccnc1", "delta_h_relative_to_the_lowest_isomer_listed_kj_per_mol": 96.3}
{"isomer": "C[C@@H]1CCc2cnncc21", "delta_h_relative_to_the_lowest_isomer_listed_kj_per_mol": 114.9}

**C11H16O4**

{"isomer": "C=C[C@@H](C[C@H](C=C)C(=O)OC)OC(C)=O", "delta_h_relative_to_the_lowest_isomer_listed_kj_per_mol": 0.0}
{"isomer": "C=C[C@H](C[C@H](C=C)C(=O)OC)OC(C)=O", "delta_h_relative_to_the_lowest_isomer_listed_kj_per_mol": 4.6}